**Heats of reaction (computed, isolated molecules, 298.15 K, ±0.03 eV)**

reaction: type; ΔH (eV)
CC(=O)NCC(=O)OCC(N)=O + C → CC(=O)OCC(N)=O + CNC(C)=O: exchange of groups with methane; 0.277
CC(=O)NCC(=O)OCC(N)=O + ClCl → CC(=O)NC(Cl)C(=O)OCC(N)=O + Cl: chlorination of a saturated carbon; -1.084
CC(=O)NCC(=O)OCC(N)=O + ClCl → NC(=O)COC(=O)CNC(=O)CCl + Cl: chlorination of a saturated carbon; -1.125
CC(=O)NCC(=O)OCC(N)=O + O → CC(=O)NCC(=O)O + NC(=O)CO: hydrolysis of the C(=O)-O bond; 0.185
CC(=O)C1CCCCC1[N+](=O)[O-] + O → CC(O)(O)C1CCCCC1[N+](=O)[O-]: hydration of the carbonyl group; -0.167
CC(=O)C1CCCCC1[N+](=O)[O-] + C#N → CC(O)(C#N)C1CCCCC1[N+](=O)[O-]: addition of hydrogen cyanide to the carbonyl group; -0.348
CC(=O)C1CCCCC1[N+](=O)[O-] + 3 [H][H] → CC(=O)C1CCCCC1N + 2 O: reduction of the nitro group with hydrogen; -4.457
CC(=O)C1CCCCC1[N+](=O)[O-] + CO → COC(C)(O)C1CCCCC1[N+](=O)[O-]: addition of methanol to the carbonyl group; -0.197
C=COC(C=COC(C)=O)C1CO1 + C → C=COC(C)=O + C=COC(C)C1CO1: exchange of groups with methane; 0.124
C=COC(C=COC(C)=O)C1CO1 + O → C=COC(C=CO)C1CO1 + CC(=O)O: hydrolysis of the C(=O)-O bond; 0.000
C=COC(C=COC(C)=O)C1CO1 + Br → C=COC(C(Br)COC(C)=O)C1CO1: addition of hydrogen bromide to the C=C bond; -0.695
C=COC(C=COC(C)=O)C1CO1 + [H][H] → C=COC(CCOC(C)=O)C1CO1: hydrogenation of the C=C bond; -1.292
COC(=O)CC(Cc1ccccc1)C(=O)NCO → COC(=O)CC(Cc1ccccc1)C(=O)NC=O + [H][H]: loss of hydrogen from the alcohol; 0.488
COC(=O)CC(Cc1ccccc1)C(=O)NCO + ClCl → COC(=O)CC(Cl)(Cc1ccccc1)C(=O)NCO + Cl: chlorination of a saturated carbon; -1.315
COC(=O)CC(Cc1ccccc1)C(=O)NCO + O[N+](=O)[O-] → COC(=O)CC(Cc1ccccc1[N+](=O)[O-])C(=O)NCO + O: nitration of the aromatic ring with nitric acid; -1.338
COC(=O)CC(Cc1ccccc1)C(=O)NCO + ClCl → COC(=O)CC(Cc1ccccc1Cl)C(=O)NCO + Cl: chlorination of the aromatic ring; -1.273
Cc1cccc(CCl)c1 + ClCl → Cc1cccc(C(Cl)Cl)c1 + Cl: chlorination of a saturated carbon; -1.136
Cc1cccc(CCl)c1 + ClCl → ClCc1cccc(CCl)c1 + Cl: chlorination of a saturated carbon; -1.173
Cc1cccc(CCl)c1 + O[N+](=O)[O-] → Cc1ccc([N+](=O)[O-])c(CCl)c1 + O: nitration of the aromatic ring with nitric acid; -1.185
Cc1cccc(CCl)c1 + O[N+](=O)[O-] → Cc1cccc(CCl)c1[N+](=O)[O-] + O: nitration of the aromatic ring with nitric acid; -1.149
C=CCCC(C)C(N)=O + Br → CC(Br)CCC(C)C(N)=O: addition of hydrogen bromide to the C=C bond; -0.834
C=CCCC(C)C(N)=O + O → C=CCCC(C)C(=O)O + N: hydrolysis of the C(=O)-N bond; 0.068
C=CCCC(C)C(N)=O + C → C=CCC + CC(C)C(N)=O: exchange of groups with methane; 0.184
C=CCCC(C)C(N)=O + ClCl → C=CCCC(C)(Cl)C(N)=O + Cl: chlorination of a saturated carbon; -1.357
CC(C)(C)COC(=O)OCCO → C=COC(=O)OCC(C)(C)C + O: loss of water; 0.393
CC(C)(C)COC(=O)OCCO + C → CC + CC(C)COC(=O)OCCO: exchange of groups with methane; 0.232
CC(C)(C)COC(=O)OCCO + C → CC(C)C + CCOC(=O)OCCO: exchange of groups with methane; 0.233
CC(C)(C)COC(=O)OCCO → CC(C)(C)COC(=O)OCC=O + [H][H]: loss of hydrogen from the alcohol; 0.878
C1CC2CSC2N1 + OO → O=S1CC2CCNC21 + O: oxidation of the sulfur atom with hydrogen peroxide; -2.244
C1CC2CSC2N1 + ClCl → ClC12CCNC1SC2 + Cl: chlorination of a saturated carbon; -1.454
C1CC2CSC2N1 + ClCl → ClC1SC2NCCC12 + Cl: chlorination of a saturated carbon; -1.394